# Reaction thermochemistry, calculated (gas phase, 298.15 K, machine-learned potential, ±3 kJ/mol)

{"reaction": "Cc1c(C#CCl)cc(C(N)O)c(C)c1O + ClCl -> Cc1c(C(N)O)cc(C#CCl)c(CCl)c1O + Cl", "type": "chlorination of a saturated carbon", "heat_of_reaction_kj_per_mol": -117, "gibbs_energy_of_reaction_kj_per_mol": -115, "log10_k": 20.1}
{"reaction": "Cc1c(C#CCl)cc(C(N)O)c(C)c1O + ClCl -> Cc1c(C#CCl)cc(C(N)O)c(CCl)c1O + Cl", "type": "chlorination of a saturated carbon", "heat_of_reaction_kj_per_mol": -122, "gibbs_energy_of_reaction_kj_per_mol": -118, "log10_k": 20.6}
{"reaction": "Cc1c(C#CCl)cc(C(N)O)c(C)c1O + [H][H] -> Cc1c(C=CCl)cc(C(N)O)c(C)c1O", "type": "hydrogenation of the C#C bond to C=C", "heat_of_reaction_kj_per_mol": -196, "gibbs_energy_of_reaction_kj_per_mol": -160, "log10_k": 28.1}
{"reaction": "Cc1c(C#CCl)cc(C(N)O)c(C)c1O + ClCl -> Cc1c(O)c(C)c(C(N)O)c(Cl)c1C#CCl + Cl", "type": "chlorination of the aromatic ring", "heat_of_reaction_kj_per_mol": -113, "gibbs_energy_of_reaction_kj_per_mol": -108, "log10_k": 18.9}
{"reaction": "Cc1c(C#CCl)cc(C(N)O)c(C)c1O + C -> C#CCl + Cc1cc(C(N)O)c(C)c(O)c1C", "type": "exchange of groups with methane", "heat_of_reaction_kj_per_mol": 40, "gibbs_energy_of_reaction_kj_per_mol": 36, "log10_k": -6.3}
{"reaction": "Cc1c(C#CCl)cc(C(N)O)c(C)c1O -> Cc1c(C#CCl)cc(C(N)=O)c(C)c1O + [H][H]", "type": "loss of hydrogen from the alcohol", "heat_of_reaction_kj_per_mol": -3, "gibbs_energy_of_reaction_kj_per_mol": -40, "log10_k": 7.0}
{"reaction": "Cc1c(C#CCl)cc(C(N)O)c(C)c1O + C -> Cc1cc(C#CCl)c(C)c(O)c1C + NCO", "type": "exchange of groups with methane", "heat_of_reaction_kj_per_mol": 18, "gibbs_energy_of_reaction_kj_per_mol": 5, "log10_k": -0.9}
{"reaction": "Cc1c(C#CCl)cc(C(N)O)c(C)c1O + O[N+](=O)[O-] -> Cc1c(O)c(C)c(C(N)O)c([N+](=O)[O-])c1C#CCl + O", "type": "nitration of the aromatic ring with nitric acid", "heat_of_reaction_kj_per_mol": -105, "gibbs_energy_of_reaction_kj_per_mol": -96, "log10_k": 16.8}
{"reaction": "COc1ccc(C2C=CCCC2)cc1 + Cl -> COc1ccc(C2CCCC(Cl)C2)cc1", "type": "addition of hydrogen chloride to the C=C bond", "heat_of_reaction_kj_per_mol": -69, "gibbs_energy_of_reaction_kj_per_mol": -22, "log10_k": 3.9}
{"reaction": "COc1ccc(C2C=CCCC2)cc1 + ClCl -> COc1ccc(C2C=CCCC2)c(Cl)c1 + Cl", "type": "chlorination of the aromatic ring", "heat_of_reaction_kj_per_mol": -125, "gibbs_energy_of_reaction_kj_per_mol": -121, "log10_k": 21.2}
{"reaction": "COc1ccc(C2C=CCCC2)cc1 + Cl -> COc1ccc(C2CCCCC2Cl)cc1", "type": "addition of hydrogen chloride to the C=C bond", "heat_of_reaction_kj_per_mol": -68, "gibbs_energy_of_reaction_kj_per_mol": -21, "log10_k": 3.6}
{"reaction": "COc1ccc(C2C=CCCC2)cc1 + Br -> COc1ccc(C2CCCC(Br)C2)cc1", "type": "addition of hydrogen bromide to the C=C bond", "heat_of_reaction_kj_per_mol": -77, "gibbs_energy_of_reaction_kj_per_mol": -30, "log10_k": 5.3}
{"reaction": "COc1ccc(C2C=CCCC2)cc1 + ClCl -> COc1ccc(C2C=CCC(Cl)C2)cc1 + Cl", "type": "chlorination of a saturated carbon", "heat_of_reaction_kj_per_mol": -134, "gibbs_energy_of_reaction_kj_per_mol": -131, "log10_k": 23.0}
{"reaction": "COc1ccc(C2C=CCCC2)cc1 + ClCl -> COc1ccc(C2C=CCCC2)cc1Cl + Cl", "type": "chlorination of the aromatic ring", "heat_of_reaction_kj_per_mol": -117, "gibbs_energy_of_reaction_kj_per_mol": -115, "log10_k": 20.1}
{"reaction": "COc1ccc(C2C=CCCC2)cc1 + O[N+](=O)[O-] -> COc1ccc(C2C=CCCC2)cc1[N+](=O)[O-] + O", "type": "nitration of the aromatic ring with nitric acid", "heat_of_reaction_kj_per_mol": -107, "gibbs_energy_of_reaction_kj_per_mol": -101, "log10_k": 17.7}
{"reaction": "COc1ccc(C2C=CCCC2)cc1 + ClCl -> ClCOc1ccc(C2C=CCCC2)cc1 + Cl", "type": "chlorination of a saturated carbon", "heat_of_reaction_kj_per_mol": -127, "gibbs_energy_of_reaction_kj_per_mol": -124, "log10_k": 21.7}
{"reaction": "CC(=O)CCC(O)C(O)C(N)=O + CN -> CN=C(C)CCC(O)C(O)C(N)=O + O", "type": "imine formation with methylamine", "heat_of_reaction_kj_per_mol": 4, "gibbs_energy_of_reaction_kj_per_mol": 10, "log10_k": -1.7}
{"reaction": "CC(=O)CCC(O)C(O)C(N)=O + ClCl -> CC(=O)CCC(O)C(O)(Cl)C(N)=O + Cl", "type": "chlorination of a saturated carbon", "heat_of_reaction_kj_per_mol": -125, "gibbs_energy_of_reaction_kj_per_mol": -121, "log10_k": 21.2}
{"reaction": "CC(=O)CCC(O)C(O)C(N)=O -> CC(=O)CCC(=O)C(O)C(N)=O + [H][H]", "type": "loss of hydrogen from the alcohol", "heat_of_reaction_kj_per_mol": 68, "gibbs_energy_of_reaction_kj_per_mol": 27, "log10_k": -4.7}
{"reaction": "CC(=O)CCC(O)C(O)C(N)=O + C -> CC(=O)CCCO + CC(O)C(N)=O", "type": "exchange of groups with methane", "heat_of_reaction_kj_per_mol": 49, "gibbs_energy_of_reaction_kj_per_mol": 32, "log10_k": -5.6}
{"reaction": "CC(=O)CCC(O)C(O)C(N)=O + C -> CC(=O)CCC(O)CO + CC(N)=O", "type": "exchange of groups with methane", "heat_of_reaction_kj_per_mol": 42, "gibbs_energy_of_reaction_kj_per_mol": 24, "log10_k": -4.3}
{"reaction": "CC(=O)CCC(O)C(O)C(N)=O + ClCl -> CC(=O)C(Cl)CC(O)C(O)C(N)=O + Cl", "type": "chlorination of a saturated carbon", "heat_of_reaction_kj_per_mol": -111, "gibbs_energy_of_reaction_kj_per_mol": -106, "log10_k": 18.6}
{"reaction": "CC(=O)CCC(O)C(O)C(N)=O + CO -> COC(C)(O)CCC(O)C(O)C(N)=O", "type": "addition of methanol to the carbonyl group", "heat_of_reaction_kj_per_mol": -26, "gibbs_energy_of_reaction_kj_per_mol": 36, "log10_k": -6.3}
{"reaction": "CC(=O)CCC(O)C(O)C(N)=O -> CC(=O)CCC(O)C(=O)C(N)=O + [H][H]", "type": "loss of hydrogen from the alcohol", "heat_of_reaction_kj_per_mol": 90, "gibbs_energy_of_reaction_kj_per_mol": 52, "log10_k": -9.1}